## Calculated electron affinities of radicals (gas phase, 298.15 K, machine-learned potential, ±0.02 eV)

radical: anion; electron affinity (eV)
[S]c1ccccn1: [S-]c1ccccn1; 2.597
[S]c1cccnc1: [S-]c1cccnc1; 2.606
[O]c1ncccc1S: [O-]c1ncccc1S; 2.835
[S]c1ncccc1Cl: [S-]c1ncccc1Cl; 2.838
[O]c1cccnc1Cl: [O-]c1cccnc1Cl; 2.850
Oc1ncccc1[S]: Oc1ncccc1[S-]; 2.860